## Computed conformers (gas phase, atoms numbered as in the SMILES, hydrogens last, ±0.1 kcal/mol)

### C=C[C@@H](OC/C=C\[C@@H]1CO1)Oc1ccccc1

conformer: shape | energy above the lowest (kcal/mol)
- 1: C1-C2-C3-O4 -126°; C2-C3-O4-C5 -154°; C3-O4-C5-C6 -65°; O4-C5-C6-C7 114°; C6-C7-C8-C9 -139° | 0.00
- 2: C1-C2-C3-O4 -132°; C2-C3-O4-C5 64°; C3-O4-C5-C6 105°; O4-C5-C6-C7 116°; C6-C7-C8-C9 -153° | 0.54
- 3: C1-C2-C3-O4 119°; C2-C3-O4-C5 -157°; C3-O4-C5-C6 -67°; O4-C5-C6-C7 114°; C6-C7-C8-C9 -140° | 0.57
- 4: C1-C2-C3-O4 18°; C2-C3-O4-C5 -172°; C3-O4-C5-C6 -180°; O4-C5-C6-C7 125°; C6-C7-C8-C9 -66° | 0.85
- 5: C1-C2-C3-O4 19°; C2-C3-O4-C5 73°; C3-O4-C5-C6 -167°; O4-C5-C6-C7 154°; C6-C7-C8-C9 86° | 1.47

### CC(=O)Oc1cc2ccccc2[nH]1

- 1: C1-C2-O4-C5 -179°; C2-O4-C5-C6 180°; hydrogen bond N13-H···O3 2.03 Å | 0.00
- 2: C1-C2-O4-C5 180°; C2-O4-C5-C6 0° | 1.27
- 3: C1-C2-O4-C5 0°; C2-O4-C5-C6 85° | 4.72